Computed geometry (gas phase, Å, at the energy minimum):

**O/N=C/OCC[C@]12CCCNC[C@@H]1CC2, C11H20N2O2**

35
C11H20N2O2
O -3.86 2.13 3.94
N -2.90 1.71 2.98
C -2.25 0.72 3.46
O -1.28 0.11 2.78
C -1.01 0.63 1.47
C 0.08 -0.21 0.87
C 0.65 0.41 -0.41
C -0.41 0.70 -1.46
C -1.09 -0.57 -1.98
C -0.16 -1.69 -2.46
N 0.51 -2.39 -1.37
C 1.82 -1.89 -0.94
C 1.85 -0.38 -0.98
C 2.80 0.48 -0.12
C 1.67 1.53 -0.05
H -4.28 2.86 3.48
H -2.44 0.31 4.44
H -1.93 0.60 0.89
H -0.72 1.68 1.57
H 0.88 -0.31 1.61
H -0.30 -1.21 0.66
H 0.09 1.20 -2.30
H -1.17 1.40 -1.10
H -1.73 -1.00 -1.20
H -1.75 -0.29 -2.81
H 0.54 -1.29 -3.21
H -0.78 -2.42 -2.98
H 0.59 -3.37 -1.60
H 2.64 -2.28 -1.55
H 1.99 -2.24 0.08
H 1.97 -0.05 -2.02
H 2.99 0.02 0.85
H 3.74 0.78 -0.56
H 1.52 2.06 0.89
H 1.75 2.26 -0.86

Rotational constants (GHz): 1.057, 0.291, 0.269

**O/N=C\OCC[C@]12CCCNC[C@@H]1CC2, C11H20N2O2**

35
C11H20N2O2
O 0.81 -0.20 -4.19
N -0.43 -0.81 -3.97
C -1.10 -0.19 -3.08
O -0.68 0.92 -2.47
C -1.49 1.32 -1.35
C -1.24 0.48 -0.11
C 0.07 0.79 0.61
C 1.32 0.54 -0.21
C 1.51 -0.93 -0.60
C 1.41 -1.95 0.54
N 0.03 -2.14 1.02
C -0.39 -1.31 2.15
C 0.15 0.10 2.00
C -0.52 1.34 2.63
C -0.05 2.13 1.39
H 1.19 -0.76 -4.86
H -2.07 -0.59 -2.83
H -1.24 2.37 -1.18
H -2.54 1.27 -1.64
H -1.28 -0.58 -0.37
H -2.07 0.66 0.57
H 1.33 1.15 -1.12
H 2.18 0.86 0.39
H 2.49 -1.04 -1.06
H 0.78 -1.21 -1.36
H 2.11 -1.69 1.34
H 1.73 -2.91 0.14
H -0.11 -3.11 1.25
H -1.48 -1.29 2.17
H -0.06 -1.71 3.12
H 1.20 0.11 2.29
H -0.15 1.66 3.60
H -1.60 1.24 2.67
H 0.92 2.59 1.55
H -0.73 2.88 0.99

Rotational constants (GHz): 0.940, 0.431, 0.360

**O/N=C/OCCc1nncs1, C5H7N3O2S**

18
C5H7N3O2S
O 3.67 0.70 2.09
N 2.44 0.12 1.73
C 2.31 0.16 0.47
O 1.23 -0.33 -0.16
C 0.22 -0.87 0.70
C -0.92 -1.32 -0.20
C -1.65 -0.20 -0.86
N -2.92 -0.00 -0.68
N -3.40 1.07 -1.38
C -2.47 1.66 -2.07
S -0.92 0.95 -1.92
H 3.66 0.62 3.05
H 3.05 0.58 -0.21
H -0.10 -0.10 1.40
H 0.63 -1.70 1.26
H -0.52 -2.00 -0.95
H -1.65 -1.86 0.40
H -2.66 2.52 -2.68

Rotational constants (GHz): 2.485, 0.439, 0.406

**O/N=C/OCc1ncon1, C4H5N3O3**

15
C4H5N3O3
O -0.58 -3.52 1.85
N -0.66 -2.24 1.26
C 0.51 -1.85 0.95
O 0.74 -0.67 0.36
C -0.44 0.11 0.12
C -0.01 1.35 -0.57
N 0.50 1.37 -1.85
C 0.71 2.64 -2.01
O 0.37 3.40 -0.97
N -0.11 2.51 0.00
H -1.50 -3.71 2.04
H 1.41 -2.43 1.12
H -1.13 -0.46 -0.50
H -0.93 0.35 1.06
H 1.11 3.14 -2.88

Rotational constants (GHz): 6.353, 0.532, 0.513

**O/N=C/ON(/C=N/O)c1ccccc1, C8H9N3O3**

23
C8H9N3O3
O -3.21 -0.81 -2.83
N -2.11 -0.39 -2.04
C -1.42 -1.40 -1.72
O -0.31 -1.34 -0.95
N 0.03 -0.01 -0.61
C 0.88 0.59 -1.52
N 1.20 0.02 -2.61
O 1.97 0.92 -3.38
C 0.26 0.10 0.79
C 1.45 0.62 1.30
C 1.59 0.77 2.67
C 0.58 0.38 3.54
C -0.60 -0.16 3.02
C -0.77 -0.29 1.65
H -3.62 0.02 -3.05
H -1.64 -2.42 -2.02
H 1.19 1.60 -1.26
H 2.13 0.41 -4.18
H 2.26 0.88 0.63
H 2.52 1.17 3.06
H 0.70 0.49 4.60
H -1.39 -0.47 3.68
H -1.69 -0.68 1.24

Rotational constants (GHz): 0.983, 0.461, 0.331

**O/N=C\N(O/C=N/O)c1ccccc1, C8H9N3O3**

23
C8H9N3O3
O 0.57 -2.82 1.97
N 1.72 -2.04 1.95
C 1.59 -1.00 1.23
N 0.42 -0.62 0.53
O -0.66 -0.48 1.43
C -1.70 -1.26 1.02
N -2.86 -0.86 1.32
O -3.80 -1.83 0.93
C 0.53 0.48 -0.36
C -0.42 1.49 -0.39
C -0.28 2.53 -1.31
C 0.80 2.56 -2.19
C 1.74 1.53 -2.16
C 1.60 0.49 -1.26
H 0.83 -3.55 2.53
H 2.46 -0.37 1.12
H -1.45 -2.18 0.49
H -4.63 -1.42 1.20
H -1.25 1.47 0.29
H -1.02 3.31 -1.33
H 0.90 3.37 -2.90
H 2.57 1.54 -2.85
H 2.32 -0.33 -1.26

Rotational constants (GHz): 0.939, 0.492, 0.342